Electron affinities of radicals (calculated, isolated molecules, 298.15 K, from a machine-learned potential, ±3 kJ/mol)

radical,anion,electron affinity (kJ/mol)
O=CC1CCCC(Cc2ccccc2)[N]1,O=CC1CCCC(Cc2ccccc2)[N-]1,155
O=C[CH]Oc1cccc(Cc2ccccc2)c1,O=C[CH-]Oc1cccc(Cc2ccccc2)c1,177
C1CC2=C(C1)N=N[N]2,C1Cc2nn[n-]c2C1,296